**Bond strengths (computed, isolated molecules, 298.15 K, some bonds left out, from a machine-learned potential, ±0.5 kcal/mol)**

CN(C)N1CCCC1

| bond | radicals formed | bond dissociation enthalpy (kcal/mol) |
| --- | --- | --- |
| C-H | CN(C)N1C[CH]CC1 + [H] (hydrogen atom) | 97.5 |
| C-H | [CH2]N(C)N1CCCC1 + [H] (hydrogen atom) | 92.6 |
| C-H | CN(C)N1[CH]CCC1 + [H] (hydrogen atom) | 90.5 |
| C-N | [CH3] (methyl radical) + C[N]N1CCCC1 | 62.2 |
| N-N | C[N]C + C1CC[N]C1 | 53.7 |

C#CCNC(=O)CC(=O)OO

| bond | radicals formed | bond dissociation enthalpy (kcal/mol) |
| --- | --- | --- |
| C-H | [C]#CCNC(=O)CC(=O)OO + [H] (hydrogen atom) | 133.9 |
| C-C | [C]#C + [CH2]NC(=O)CC(=O)OO | 115.9 |
| N-H | C#CC[N]C(=O)CC(=O)OO + [H] (hydrogen atom) | 110.0 |
| C-N | C#CC[NH] + O=[C]CC(=O)OO | 99.9 |
| O-H | C#CCNC(=O)CC(=O)O[O] + [H] (hydrogen atom) | 98.0 |
| C-H | C#CCNC(=O)[CH]C(=O)OO + [H] (hydrogen atom) | 93.6 |
| C-N | C#C[CH2] + [NH]C(=O)CC(=O)OO | 85.1 |
| C-C | C#CCN[C]=O + [CH2]C(=O)OO | 83.7 |
| C-O | C#CCNC(=O)C[C]=O + [O]O | 82.6 |
| C-H | C#C[CH]NC(=O)CC(=O)OO + [H] (hydrogen atom) | 82.5 |
| O-O | C#CCNC(=O)CC([O])=O + [OH] (hydroxyl radical) | 47.1 |

C=C(C)c1ccnc(C=O)n1

| bond | radicals formed | bond dissociation enthalpy (kcal/mol) |
| --- | --- | --- |
| C-H | C=C(C)c1[c]cnc(C=O)n1 + [H] (hydrogen atom) | 113.1 |
| C-H | [CH]=C(C)c1ccnc(C=O)n1 + [H] (hydrogen atom) | 111.2 |
| C-C | C=[C]C + O=Cc1n[c]ccn1 | 110.2 |
| C-H | C=C(C)c1c[c]nc(C=O)n1 + [H] (hydrogen atom) | 107.1 |
| C-C | C=[C]c1ccnc(C=O)n1 + [CH3] (methyl radical) | 97.9 |
| C-H | C=C(C)c1ccnc([C]=O)n1 + [H] (hydrogen atom) | 91.4 |
| C-C | C=C(C)c1ccn[c]n1 + [CH]=O (formyl radical) | 91.1 |
| C-H | [CH2]C(=C)c1ccnc(C=O)n1 + [H] (hydrogen atom) | 89.2 |

N=C(CC1CC1)OCc1cccs1

| bond | radicals formed | bond dissociation enthalpy (kcal/mol) |
| --- | --- | --- |
| C-H | N=C(CC1CC1)OCc1cc[c]s1 + [H] (hydrogen atom) | 117.5 |
| C-H | N=C(CC1CC1)OCc1[c]ccs1 + [H] (hydrogen atom) | 115.6 |
| C-H | N=C(CC1CC1)OCc1c[c]cs1 + [H] (hydrogen atom) | 115.5 |
| C-H | N=C(CC1[CH]C1)OCc1cccs1 + [H] (hydrogen atom) | 109.4 |
| C-H | N=C(C[C]1CC1)OCc1cccs1 + [H] (hydrogen atom) | 106.6 |
| C-C | [CH2]OC(=N)CC1CC1 + [c]1cccs1 | 106.3 |
| C-O | N=[C]CC1CC1 + [O]Cc1cccs1 | 103.8 |
| N-H | [N]=C(CC1CC1)OCc1cccs1 + [H] (hydrogen atom) | 98.2 |
| C-C | [CH2]C(=N)OCc1cccs1 + [CH]1CC1 | 93.3 |
| C-C | N=[C]OCc1cccs1 + [CH2]C1CC1 | 92.0 |
| C-H | N=C([CH]C1CC1)OCc1cccs1 + [H] (hydrogen atom) | 90.6 |
| C-H | N=C(CC1CC1)O[CH]c1cccs1 + [H] (hydrogen atom) | 83.6 |
| C-O | N=C([O])CC1CC1 + [CH2]c1cccs1 | 65.4 |

C=CC1CC1c1ccncc1

| bond | radicals formed | bond dissociation enthalpy (kcal/mol) |
| --- | --- | --- |
| C-H | C=CC1CC1c1[c]cncc1 + [H] (hydrogen atom) | 112.6 |
| C-H | [CH]=CC1CC1c1ccncc1 + [H] (hydrogen atom) | 112.0 |
| C-C | C=CC1[CH]C1 + [c]1ccncc1 | 111.8 |
| C-C | [CH]=C (vinyl radical) + [CH]1CC1c1ccncc1 | 109.6 |
| C-H | C=CC1[CH]C1c1ccncc1 + [H] (hydrogen atom) | 108.5 |
| C-H | C=CC1CC1c1c[c]ncc1 + [H] (hydrogen atom) | 107.6 |
| C-H | C=[C]C1CC1c1ccncc1 + [H] (hydrogen atom) | 106.7 |
| C-H | C=CC1C[C]1c1ccncc1 + [H] (hydrogen atom) | 97.8 |
| C-H | C=C[C]1CC1c1ccncc1 + [H] (hydrogen atom) | 94.9 |

COCCO

| bond | radicals formed | bond dissociation enthalpy (kcal/mol) |
| --- | --- | --- |
| O-H | COCC[O] + [H] (hydrogen atom) | 106.9 |
| C-H | [CH2]OCCO + [H] (hydrogen atom) | 96.6 |
| C-O | [CH2]COC + [OH] (hydroxyl radical) | 96.2 |
| C-H | CO[CH]CO + [H] (hydrogen atom) | 95.9 |
| C-H | COC[CH]O + [H] (hydrogen atom) | 95.1 |
| C-O | C[O] (methoxy radical) + [CH2]CO | 87.4 |
| C-C | [CH2]OC + [CH2]O | 85.0 |
| C-O | [CH3] (methyl radical) + [O]CCO | 84.3 |

CC(=O)Oc1ccnc(CN)c1

| bond | radicals formed | bond dissociation enthalpy (kcal/mol) |
| --- | --- | --- |
| C-H | CC(=O)Oc1[c]cnc(CN)c1 + [H] (hydrogen atom) | 114.2 |
| C-H | CC(=O)Oc1[c]c(CN)ncc1 + [H] (hydrogen atom) | 113.4 |
| C-H | CC(=O)Oc1c[c]nc(CN)c1 + [H] (hydrogen atom) | 107.5 |
| N-H | CC(=O)Oc1ccnc(C[NH])c1 + [H] (hydrogen atom) | 100.0 |
| C-O | CC([O])=O + NCc1c[c]ccn1 | 99.4 |
| C-H | [CH2]C(=O)Oc1ccnc(CN)c1 + [H] (hydrogen atom) | 98.5 |
| C-C | [CH3] (methyl radical) + NCc1cc(O[C]=O)ccn1 | 93.3 |
| C-C | CC(=O)Oc1c[c]ncc1 + [CH2]N | 92.8 |
| C-O | C[C]=O (acetyl radical) + NCc1cc([O])ccn1 | 81.3 |
| C-H | CC(=O)Oc1ccnc([CH]N)c1 + [H] (hydrogen atom) | 80.3 |
| C-N | [CH2]c1cc(OC(C)=O)ccn1 + [NH2] (amino radical) | 75.2 |

NC(Oc1ccccc1)c1ccccc1

| bond | radicals formed | bond dissociation enthalpy (kcal/mol) |
| --- | --- | --- |
| C-H | NC(Oc1cc[c]cc1)c1ccccc1 + [H] (hydrogen atom) | 113.6 |
| C-H | NC(Oc1ccccc1)c1[c]cccc1 + [H] (hydrogen atom) | 113.1 |
| C-H | NC(Oc1ccccc1)c1cc[c]cc1 + [H] (hydrogen atom) | 112.8 |
| C-H | NC(Oc1ccccc1)c1c[c]ccc1 + [H] (hydrogen atom) | 112.6 |
| C-H | NC(Oc1[c]cccc1)c1ccccc1 + [H] (hydrogen atom) | 112.6 |
| C-H | NC(Oc1c[c]ccc1)c1ccccc1 + [H] (hydrogen atom) | 112.4 |
| N-H | [NH]C(Oc1ccccc1)c1ccccc1 + [H] (hydrogen atom) | 104.2 |
| C-O | NC([O])c1ccccc1 + [c]1ccccc1 (phenyl radical) | 102.5 |
| C-C | N[CH]Oc1ccccc1 + [c]1ccccc1 (phenyl radical) | 100.3 |
| C-H | N[C](Oc1ccccc1)c1ccccc1 + [H] (hydrogen atom) | 84.1 |
| C-N | [NH2] (amino radical) + [CH](Oc1ccccc1)c1ccccc1 | 77.6 |
| C-O | N[CH]c1ccccc1 + [O]c1ccccc1 (phenoxy radical) | 54.3 |